# Electron affinities of radicals, computed (isolated molecules, 298.15 K, machine-learned potential, ±3 kJ/mol)

radical,anion,electron affinity (kJ/mol)
O=C([C]1CCC1)N(c1ccccc1)C(F)F,O=C([C-]1CCC1)N(c1ccccc1)C(F)F,190
O=C([C]1CCC(Br)C1)C1CCCCN(CC(F)(F)F)C1,O=C([C-]1CCC(Br)C1)C1CCCCN(CC(F)(F)F)C1,202
O=C([C]1CCCCN(CC(F)(F)F)C1)C1CCC(Br)C1,O=C([C-]1CCCCN(CC(F)(F)F)C1)C1CCC(Br)C1,207
O=C([C]1CC1)C1CC1S(=O)(=O)Nc1ccccc1,O=C([C-]1CC1)C1CC1S(=O)(=O)Nc1ccccc1,218
[O]Cc1ccc2cccc(C#CC(=O)n3nnc(F)n3)c2c1,O=C(C#Cc1cccc2ccc(C[O-])cc12)n1nnc(F)n1,242
O=C(C1CC1)C1C[C]1S(=O)(=O)Nc1ccccc1,O=C(C1CC1)C1C[C-]1S(=O)(=O)Nc1ccccc1,245
O=C([C]1CC1S(=O)(=O)Nc1ccccc1)C1CC1,O=C([C-]1CC1S(=O)(=O)Nc1ccccc1)C1CC1,291
O=C(C1CC1)C1CC1S(=O)(=O)[N]c1ccccc1,O=C(C1CC1)C1CC1S(=O)(=O)[N-]c1ccccc1,320
O=C([C](Br)C(F)F)n1ccc2cnc([N+](=O)[O-])nc21,O=C([C-](Br)C(F)F)n1ccc2cnc([N+](=O)[O-])nc21,339
O=C([C](c1conn1)S(=O)(=O)Nc1nncc(F)n1)n1cnnc1,O=C([C-](c1conn1)S(=O)(=O)Nc1nncc(F)n1)n1cnnc1,397
O=C(C(c1conn1)S(=O)(=O)[N]c1nncc(F)n1)n1cnnc1,O=C(C(c1conn1)S(=O)(=O)[N-]c1nncc(F)n1)n1cnnc1,505